Tautomeric equilibria (computed, gas phase, 298.15 K, ±0.5 kcal/mol):

{"tautomer_a": "NC(=O)NS(=O)(=O)c1ccno1", "tautomer_b": "N=C(O)NS(=O)(=O)c1ccno1", "delta_h_a_to_b_kcal_per_mol": 16.3, "delta_g_a_to_b_kcal_per_mol": 16.5, "b_at_equilibrium": "<1"}
{"tautomer_a": "NC(=O)NS(=O)(=O)c1ccno1", "tautomer_b": "NC(O)=NS(=O)(=O)c1ccno1", "delta_h_a_to_b_kcal_per_mol": 3.6, "delta_g_a_to_b_kcal_per_mol": 3.9, "b_at_equilibrium": "<1"}